Isomers (computed, gas phase, 298.15 K, ±1.5 kJ/mol)

**C15H20**

isomer: relative enthalpy (kJ/mol)
CC1(/C=C/c2ccccc2)CCCCC1: 0.0
CC1(/C=C\c2ccccc2)CCCCC1: 18.6

**C3H5N5O3**

COC(=O)NNc1nnno1: 0.0
COC(=O)n1nnc(NO)n1: 48.1
CO/C(=N/O)n1nnnc1O: 101.0

**C6H8ClN**

Cc1ccc(CCl)[nH]1: 0.0
CCc1ccc(Cl)[nH]1: 17.9